## Vibrations (computed, isolated molecules, harmonic)

### Nc1ccc(CCOC(F)(F)F)cc1, C9H10F3NO

Vibrational wavenumbers, cm⁻¹: 15, 32, 46, 60, 135, 140, 205, 270, 276, 306, 378, 404, 416, 441, 456, 499, 539, 620, 626, 638, 653, 683, 734, 794, 804, 831, 837, 858, 903, 952, 971, 1034, 1043, 1076, 1101, 1104, 1145, 1188, 1199, 1231, 1235, 1266, 1306, 1314, 1321, 1335, 1345, 1359, 1441, 1473, 1501, 1529, 1562, 1634, 1659, 1677, 3055, 3063, 3101, 3126, 3165, 3166, 3181, 3184, 3567, 3669
Zero-point energy: 5.014 eV
Entropy at 298.15 K (vibrations below 60 cm^-1 counted as 60): 478.6 J/(mol K)
Rotational constants (GHz): 2.092, 0.230, 0.227

### COCC[C@@H](C)O, C5H12O2

Vibrational wavenumbers, cm⁻¹: 64, 92, 148, 227, 239, 266, 287, 338, 420, 475, 540, 570, 815, 859, 947, 981, 987, 1063, 1095, 1152, 1168, 1181, 1196, 1222, 1262, 1293, 1326, 1356, 1391, 1411, 1424, 1463, 1471, 1485, 1495, 1501, 1508, 1513, 1530, 2962, 2980, 3003, 3019, 3039, 3043, 3062, 3091, 3121, 3132, 3146, 3774
Zero-point energy: 4.658 eV
Entropy at 298.15 K (vibrations below 60 cm^-1 counted as 60): 378.4 J/(mol K)
Rotational constants (GHz): 5.985, 1.378, 1.190

### C=NCC=O, C3H5NO

Vibrational wavenumbers, cm⁻¹: 65, 120, 293, 470, 534, 696, 762, 1018, 1057, 1073, 1095, 1222, 1253, 1330, 1407, 1460, 1498, 1706, 1787, 2962, 3010, 3032, 3066, 3179
Zero-point energy: 2.114 eV
Entropy at 298.15 K (vibrations below 60 cm^-1 counted as 60): 314.3 J/(mol K)
Rotational constants (GHz): 21.926, 2.558, 2.525